**Conformers of CO[C@@H]1O[C@@H](/C=N/O)C[C@H](C(=O)CP(C)C)[C@@H]1CCO, computed (isolated molecules, atoms numbered as in the SMILES, hydrogens last, machine-learned potential, ±0.1 kcal/mol)**

conformer  shape                                                                                                                                                                                                                ΔE (kcal/mol)
1          C1-O2-C3-O4 -61°; O4-C5-C6-N7 134°; C6-N7-O8-H27 180°; C9-C10-C11-O12 -21°; C10-C11-C13-P14 -100°; O2 on C3 axial; C6 on C5 equatorial; C11 on C10 axial; C18 on C17 equatorial                                      0.00
2          C1-O2-C3-O4 -61°; O4-C5-C6-N7 133°; C6-N7-O8-H27 180°; C9-C10-C11-O12 -23°; C10-C11-C13-P14 -86°; O2 on C3 axial; C6 on C5 equatorial; C11 on C10 axial; C18 on C17 equatorial                                       0.16
3          C1-O2-C3-O4 -68°; O4-C5-C6-N7 139°; C6-N7-O8-H27 -180°; C9-C10-C11-O12 -165°; C10-C11-C13-P14 -177°; O2 on C3 equatorial; C6 on C5 axial; C11 on C10 equatorial; C18 on C17 axial; hydrogen bond O20-H···O12 1.95 Å  2.22
4          C1-O2-C3-O4 -67°; O4-C5-C6-N7 139°; C6-N7-O8-H27 180°; C9-C10-C11-O12 -164°; C10-C11-C13-P14 -179°; O2 on C3 equatorial; C6 on C5 axial; C11 on C10 equatorial; C18 on C17 axial                                     3.19
5          C1-O2-C3-O4 -62°; O4-C5-C6-N7 -126°; C6-N7-O8-H27 180°; C9-C10-C11-O12 -11°; C10-C11-C13-P14 97°                                                                                                                     3.91